Tautomers (computed, gas phase, 298.15 K, ±0.6 kcal/mol)

tautomer A: tautomer B | ΔH (A to B) (kcal/mol) | ΔG (A to B) (kcal/mol) | B at equilibrium (%)
CC(C)c1cccnc1-c1ccc(N)cc1: CC(C)c1cccnc1C1C=CC(=N)C=C1 | 25.8 | 26.0 | <1
CC(C)c1cccnc1-c1ccc(N)cc1: CC(C)C1=CC=CNC1=C1C=CC(=N)C=C1 | 36.4 | 36.8 | <1
C=CC(NC(C)=O)OCC=COC: C=CC(N=C(C)O)OCC=COC | 13.4 | 13.8 | <1
C=CC(NC(C)=O)OCC=COC: C=CC(NC(=C)O)OCC=COC | 27.3 | 27.9 | <1
C=Cc1ccnc(C(C)C)c1: C=CC1=CC(=C(C)C)NC=C1 | 20.9 | 20.0 | <1